A molecule relaxed and distorted, computed positions (Å). Atoms in the order of the SMILES, hydrogens last

**CS[C@@H]1C=C[C@H](C=O)C=C1**

0.15 eV higher:
20
positions
C -0.89 -0.43 2.18
S -0.18 1.21 2.37
C 0.48 1.48 0.68
C -0.61 1.51 -0.33
C -0.70 0.66 -1.35
C 0.30 -0.43 -1.60
C -0.38 -1.78 -1.44
O -0.47 -2.61 -2.31
C 1.47 -0.37 -0.66
C 1.55 0.49 0.35
H -0.13 -1.16 1.90
H -1.69 -0.43 1.43
H -1.28 -0.67 3.07
H 0.92 2.48 0.78
H -1.37 2.28 -0.20
H -1.53 0.73 -2.04
H 0.65 -0.40 -2.64
H -0.81 -1.96 -0.43
H 2.28 -1.07 -0.84
H 2.42 0.49 1.00

Relaxed:
20
positions
C -0.89 -0.43 2.18
S -0.18 1.21 2.37
C 0.48 1.48 0.68
C -0.61 1.51 -0.33
C -0.70 0.66 -1.35
C 0.30 -0.43 -1.60
C -0.38 -1.78 -1.44
O -0.47 -2.61 -2.31
C 1.47 -0.37 -0.66
C 1.55 0.49 0.35
H -0.13 -1.16 1.90
H -1.69 -0.43 1.43
H -1.31 -0.70 3.14
H 0.92 2.48 0.78
H -1.37 2.28 -0.20
H -1.53 0.73 -2.04
H 0.65 -0.40 -2.64
H -0.81 -1.96 -0.43
H 2.28 -1.07 -0.84
H 2.42 0.49 1.00